# Reaction enthalpies from bond strengths, computed (isolated molecules, 298.15 K, bond dissociation enthalpies in kJ/mol, machine-learned potential, ±2 kJ/mol)

CC(=O)c1ccc(C(C)=O)s1 + C (methane) -> CC (ethane) + CC(=O)c1ccc(C=O)s1
Broken: C-C in CC(=O)c1ccc(C(C)=O)s1 357.8, C-H in C (methane) 438.0
Formed: C-C in CC (ethane) 376.5, C-H in CC(=O)c1ccc(C=O)s1 378.7
ΔH = 795.8 - 755.2 = 40.6 kJ/mol

COc1cc(SC)n[nH]1 + S (hydrogen sulfide) -> CS (methanethiol) + COc1cc(S)n[nH]1
Broken: C-S in COc1cc(SC)n[nH]1 283.8, S-H in S (hydrogen sulfide) 380.5
Formed: C-S in CS (methanethiol) 311.1, S-H in COc1cc(S)n[nH]1 335.5
ΔH = 664.3 - 646.6 = 17.7 kJ/mol